**Computed conformers of CS(=O)(=O)COC(=O)NCN (isolated molecules, atoms numbered as in the SMILES, hydrogens last, ±0.4 kJ/mol)**

| conformer | shape | relative energy (kJ/mol) |
| --- | --- | --- |
| 1 | C1-S2-C5-O6 -100°; S2-C5-O6-C7 80°; C5-O6-C7-O8 10°; O6-C7-N9-C10 20°; C7-N9-C10-N11 66° | 0.00 |
| 2 | C1-S2-C5-O6 -109°; S2-C5-O6-C7 73°; C5-O6-C7-O8 9°; O6-C7-N9-C10 170°; C7-N9-C10-N11 -67° | 0.39 |
| 3 | C1-S2-C5-O6 66°; S2-C5-O6-C7 -97°; C5-O6-C7-O8 -1°; O6-C7-N9-C10 175°; C7-N9-C10-N11 -68° | 1.30 |
| 4 | C1-S2-C5-O6 -64°; S2-C5-O6-C7 98°; C5-O6-C7-O8 1°; O6-C7-N9-C10 -169°; C7-N9-C10-N11 76° | 6.46 |